# Calculated vibrations (gas phase, harmonic)

## CN(C)CC[C@H](F)Br, C5H11BrFN

Frequencies (harmonic, cm-1): 37, 50, 107, 172, 249, 262, 304, 323, 366, 394, 408, 448, 584, 611, 803, 879, 971, 1049, 1069, 1088, 1091, 1114, 1127, 1171, 1190, 1261, 1302, 1309, 1320, 1336, 1407, 1418, 1444, 1472, 1483, 1496, 1501, 1509, 1512, 1518, 2936, 2940, 2947, 3053, 3080, 3086, 3087, 3108, 3128, 3131, 3156
Zero-point energy: 101.2 kcal/mol
Entropy at 298.15 K (vibrations below 60 cm^-1 counted as 60): 411.7 J/(mol K)
Rotational constants (GHz): 2.142, 0.742, 0.609

## NC(=O)c1cnc(Oc2cc(CCO)[nH]c2C(F)F)cn1, C12H12F2N4O3

Frequencies (harmonic, cm-1): 7, 24, 27, 32, 63, 75, 83, 90, 110, 148, 160, 185, 234, 252, 268, 286, 300, 309, 331, 341, 398, 434, 447, 488, 511, 520, 541, 573, 608, 615, 618, 627, 654, 685, 712, 738, 749, 767, 800, 815, 859, 882, 912, 926, 951, 978, 1022, 1040, 1063, 1065, 1079, 1097, 1100, 1156, 1171, 1182, 1194, 1227, 1258, 1269, 1298, 1312, 1314, 1354, 1367, 1372, 1383, 1413, 1419, 1451, 1466, 1484, 1506, 1513, 1527, 1578, 1589, 1606, 1630, 1666, 1764, 3024, 3041, 3073, 3107, 3125, 3196, 3218, 3263, 3603, 3634, 3749, 3858
Zero-point energy: 154.3 kcal/mol
Entropy at 298.15 K (vibrations below 60 cm^-1 counted as 60): 609.0 J/(mol K)
Rotational constants (GHz): 0.529, 0.138, 0.122

## c1ccc2c(c1)CS2, C7H6S

Frequencies (harmonic, cm-1): 183, 220, 355, 397, 486, 507, 562, 686, 710, 721, 746, 837, 869, 896, 948, 992, 1021, 1067, 1082, 1134, 1165, 1175, 1219, 1296, 1347, 1462, 1485, 1494, 1632, 1641, 3086, 3150, 3182, 3191, 3204, 3211
Zero-point energy: 67.7 kcal/mol
Entropy at 298.15 K (vibrations below 60 cm^-1 counted as 60): 331.1 J/(mol K)
Rotational constants (GHz): 4.072, 1.543, 1.127

## CN(C)COC(=N)CBr, C5H11BrN2O

Frequencies (harmonic, cm-1): 33, 60, 79, 98, 168, 185, 235, 238, 280, 319, 407, 452, 541, 545, 646, 720, 859, 868, 915, 921, 955, 1044, 1078, 1107, 1123, 1125, 1175, 1194, 1238, 1242, 1358, 1361, 1367, 1430, 1446, 1467, 1473, 1489, 1502, 1509, 1514, 1531, 1716, 2991, 2993, 3080, 3083, 3084, 3106, 3124, 3127, 3144, 3170, 3511
Zero-point energy: 105.0 kcal/mol
Entropy at 298.15 K (vibrations below 60 cm^-1 counted as 60): 439.6 J/(mol K)
Rotational constants (GHz): 3.684, 0.356, 0.349

## O=[N+]([O-])[C@H]1C[C@H]2CC[C@]21COC1CCCCC1, C13H21NO3

Frequencies (harmonic, cm-1): 16, 30, 30, 61, 78, 97, 146, 158, 200, 220, 231, 269, 295, 337, 368, 389, 415, 447, 455, 490, 509, 540, 587, 652, 698, 740, 774, 798, 812, 827, 843, 862, 872, 904, 907, 913, 940, 945, 967, 982, 1005, 1038, 1049, 1049, 1067, 1075, 1096, 1120, 1126, 1131, 1138, 1160, 1174, 1184, 1198, 1214, 1224, 1226, 1258, 1262, 1278, 1288, 1290, 1292, 1301, 1316, 1341, 1343, 1348, 1371, 1372, 1387, 1388, 1399, 1404, 1414, 1438, 1482, 1487, 1488, 1492, 1494, 1500, 1503, 1509, 1514, 1595, 2962, 2978, 3019, 3019, 3021, 3026, 3028, 3033, 3062, 3068, 3079, 3079, 3082, 3084, 3088, 3090, 3111, 3121, 3126, 3130, 3152
Zero-point energy: 208.7 kcal/mol
Entropy at 298.15 K (vibrations below 60 cm^-1 counted as 60): 535.8 J/(mol K)
Rotational constants (GHz): 0.929, 0.229, 0.209

## O=[N+]([O-])[C@H]1C[C@@H]2CC[C@@]21COC1CCCCC1, C13H21NO3

Frequencies (harmonic, cm-1): 27, 47, 67, 77, 89, 104, 141, 170, 194, 216, 232, 258, 304, 332, 355, 375, 411, 450, 468, 500, 548, 572, 593, 645, 677, 755, 772, 776, 816, 826, 849, 861, 871, 888, 908, 913, 948, 953, 963, 985, 1018, 1032, 1034, 1044, 1051, 1086, 1105, 1120, 1130, 1131, 1144, 1157, 1164, 1176, 1199, 1207, 1226, 1248, 1250, 1255, 1263, 1277, 1284, 1294, 1306, 1314, 1334, 1345, 1351, 1359, 1365, 1383, 1386, 1393, 1397, 1410, 1436, 1479, 1483, 1485, 1494, 1500, 1501, 1510, 1511, 1522, 1603, 2974, 2977, 3027, 3036, 3038, 3041, 3042, 3051, 3057, 3063, 3074, 3077, 3088, 3090, 3096, 3097, 3102, 3110, 3121, 3134, 3148
Zero-point energy: 208.9 kcal/mol
Entropy at 298.15 K (vibrations below 60 cm^-1 counted as 60): 528.6 J/(mol K)
Rotational constants (GHz): 0.917, 0.309, 0.287